Enthalpies of homolysis (calculated, isolated molecules, 298.15 K, from a machine-learned potential, ±2 kJ/mol)

NCC=CC(=O)CC1CC1:

| bond | radicals formed | enthalpy of homolysis (kJ/mol) |
| --- | --- | --- |
| C-N | [NH2] + [CH2]C=CC(=O)CC1CC1 | 286 |
| C-C | [CH2]N + [CH]=CC(=O)CC1CC1 | 393 |
| C-C | [CH]=CCN + O=[C]CC1CC1 | 404 |
| C-C | NCC=C[C]=O + [CH2]C1CC1 | 335 |
| C-C | [CH2]C(=O)C=CCN + [CH]1CC1 | 386 |
| N-H | [NH]CC=CC(=O)CC1CC1 + [H] | 419 |
| C-H | N[CH]C=CC(=O)CC1CC1 + [H] | 304 |
| C-H | NC[C]=CC(=O)CC1CC1 + [H] | 448 |
| C-H | NCC=[C]C(=O)CC1CC1 + [H] | 458 |
| C-H | NCC=CC(=O)[CH]C1CC1 + [H] | 365 |
| C-H | NCC=CC(=O)C[C]1CC1 + [H] | 445 |
| C-H | NCC=CC(=O)CC1[CH]C1 + [H] | 455 |

CP(C)CCF:

| bond | radicals formed | enthalpy of homolysis (kJ/mol) |
| --- | --- | --- |
| C-P | [CH3] + C[P]CCF | 311 |
| C-P | C[P]C + [CH2]CF | 307 |
| C-C | [CH2]P(C)C + [CH2]F | 361 |
| C-F | [CH2]CP(C)C + [F] | 465 |
| C-H | [CH2]P(C)CCF + [H] | 407 |
| C-H | CP(C)[CH]CF + [H] | 401 |
| C-H | CP(C)C[CH]F + [H] | 410 |

OCC1C=C1C(F)(F)F:

| bond | radicals formed | enthalpy of homolysis (kJ/mol) |
| --- | --- | --- |
| C-O | [OH] + [CH2]C1C=C1C(F)(F)F | 379 |
| C-C | [CH2]O + FC(F)(F)C1=C[CH]1 | 373 |
| C-C | OCC1[C]=C1 + F[C](F)F | 435 |
| C-F | OCC1C=C1[C](F)F + [F] | 471 |
| O-H | [O]CC1C=C1C(F)(F)F + [H] | 443 |
| C-H | O[CH]C1C=C1C(F)(F)F + [H] | 389 |
| C-H | OC[C]1C=C1C(F)(F)F + [H] | 422 |
| C-H | OCC1[C]=C1C(F)(F)F + [H] | 465 |

CC(C)(C)C1CC(CN)CO1:

| bond | radicals formed | enthalpy of homolysis (kJ/mol) |
| --- | --- | --- |
| C-C | [CH3] + C[C](C)C1CC(CN)CO1 | 366 |
| C-C | C[C](C)C + NCC1C[CH]OC1 | 346 |
| C-C | CC(C)(C)C1C[CH]CO1 + [CH2]N | 336 |
| C-N | [CH2]C1COC(C(C)(C)C)C1 + [NH2] | 357 |
| C-H | [CH2]C(C)(C)C1CC(CN)CO1 + [H] | 425 |
| C-H | CC(C)(C)[C]1CC(CN)CO1 + [H] | 388 |
| C-H | CC(C)(C)C1[CH]C(CN)CO1 + [H] | 407 |
| C-H | CC(C)(C)C1C[C](CN)CO1 + [H] | 405 |
| C-H | CC(C)(C)C1CC([CH]N)CO1 + [H] | 385 |
| N-H | CC(C)(C)C1CC(C[NH])CO1 + [H] | 416 |
| C-H | CC(C)(C)C1CC(CN)[CH]O1 + [H] | 391 |